Computed positions (bohr), relaxed molecules. Atoms in the order of the SMILES, hydrogens last

**C=C[C@@H](CNC(C)=O)C(=O)O**

Double bonds: C1=C2, C6=O8, C9=O10

C3 [C@@H]: H15, C4, C9 clockwise seen from C2

C1: at (5.780, 0.838, 2.602)
C2: at (4.326, -0.861, 1.455)
C3: at (1.548, -0.502, 0.980)
C4: at (1.005, -0.382, -1.856)
N5: at (-1.652, -0.099, -2.415)
C6: at (-2.803, 2.187, -2.200)
C7: at (-5.620, 2.199, -2.623)
O8: at (-1.627, 4.104, -1.694)
C9: at (0.101, -2.672, 2.146)
O10: at (-0.705, -4.476, 1.010)
O11: at (-0.174, -2.398, 4.654)
H12: at (5.005, 2.590, 3.309)
H13: at (7.780, 0.518, 2.854)
H14: at (5.143, -2.606, 0.750)
H15: at (0.924, 1.250, 1.867)
H16: at (2.005, 1.232, -2.639)
H17: at (1.677, -2.099, -2.768)
H18: at (-2.711, -1.666, -2.553)
H19: at (-6.087, 3.759, -3.874)
H20: at (-6.553, 2.534, -0.820)
H21: at (-6.319, 0.438, -3.425)
H22: at (-1.054, -3.885, 5.245)

**[N-]=[N+]=CC(=O)O**

Double bonds: N1=N2, N2=C3, C4=O5

N1: at (1.113, -2.512, -4.407)
N2: at (0.987, -1.950, -2.359)
C3: at (0.800, -1.242, 0.006)
C4: at (-0.620, 1.047, 0.456)
O5: at (-1.626, 2.329, -1.142)
O6: at (-0.691, 1.595, 2.948)
H7: at (1.701, -2.396, 1.409)
H8: at (-1.664, 3.130, 3.089)